Calculated deprotonation enthalpies (isolated molecules, 298.15 K, machine-learned potential, ±0.5 kcal/mol)

CC(=O)ON1CCOCC1:

| ion formed | atom | deprotonation enthalpy (kcal/mol) |
| --- | --- | --- |
| [CH2-]C(=O)ON1CCOCC1 | C | 367.7 |

O=C(C=CCCO)Cc1ccncc1:

| ion formed | atom | deprotonation enthalpy (kcal/mol) |
| --- | --- | --- |
| O=C(C=CCCO)[CH-]c1ccncc1 | C | 335.1 |
| O=C(C=CCC[O-])Cc1ccncc1 | O | 356.4 |

CCCNC(=O)C(N)C1CCC1:

| ion formed | atom | deprotonation enthalpy (kcal/mol) |
| --- | --- | --- |
| CCC[N-]C(=O)C(N)C1CCC1 | N | 355.4 |
| CCCNC(=O)[C-](N)C1CCC1 | C | 374.4 |
| CCCNC(=O)C([NH-])C1CCC1 | N | 374.8 |

CC(C)(CC(F)F)c1nc[nH]c1C#N:

| ion formed | atom | deprotonation enthalpy (kcal/mol) |
| --- | --- | --- |
| CC(C)(CC(F)F)c1nc[n-]c1C#N | N | 323.4 |

C#Cc1ccnc(NC(C)=O)c1:

| ion formed | atom | deprotonation enthalpy (kcal/mol) |
| --- | --- | --- |
| C#Cc1ccnc([N-]C(C)=O)c1 | N | 347.8 |
| C#Cc1ccnc(NC([CH2-])=O)c1 | C | 362.4 |
| [C-]#Cc1ccnc(NC(C)=O)c1 | C | 362.8 |

C=C(C)C1CCC(=O)N1:

| ion formed | atom | deprotonation enthalpy (kcal/mol) |
| --- | --- | --- |
| C=C(C)C1CCC(=O)[N-]1 | N | 358.7 |
| C=C(C)C1C[CH-]C(=O)N1 | C | 374.1 |

CN(C)CNC(=O)OC[N+](=O)[O-]:

| ion formed | atom | deprotonation enthalpy (kcal/mol) |
| --- | --- | --- |
| CN(C)C[N-]C(=O)OC[N+](=O)[O-] | N | 345.4 |
| CN(C)CNC(=O)O[CH-][N+](=O)[O-] | C | 352.3 |

FC(F)(F)CNc1ccccc1:

| ion formed | atom | deprotonation enthalpy (kcal/mol) |
| --- | --- | --- |
| FC(F)(F)C[N-]c1ccccc1 | N | 352.8 |

CC(=O)OCNC(=O)OCS(C)(=O)=O:

| ion formed | atom | deprotonation enthalpy (kcal/mol) |
| --- | --- | --- |
| CC(=O)OC[N-]C(=O)OCS(C)(=O)=O | N | 340.1 |
| [CH2-]C(=O)OCNC(=O)OCS(C)(=O)=O | C | 355.1 |
| [CH2-]S(=O)(=O)COC(=O)NCOC(C)=O | C | 356.7 |
| CC(=O)OCNC(=O)O[CH-]S(C)(=O)=O | C | 360.8 |

CS(=O)(=O)CC(O)Br:

| ion formed | atom | deprotonation enthalpy (kcal/mol) |
| --- | --- | --- |
| [CH2-]S(=O)(=O)CC(O)Br | C | 354.5 |